Conformers (calculated, gas phase, atoms numbered as in the SMILES, hydrogens last, ±0.4 kJ/mol)

**C=C(C)NC(=S)NO**

conformer	shape	energy above the lowest (kJ/mol)
1	C1-C2-N4-C5 27°; C2-N4-C5-S6 180°; N4-C5-N7-O8 169°; C5-N7-O8-H16 4°	0.0
2	C1-C2-N4-C5 12°; C2-N4-C5-S6 1°; N4-C5-N7-O8 -24°; C5-N7-O8-H16 126°; hydrogen bond N4-H···O8 2.03 Å	1.0
3	C1-C2-N4-C5 -13°; C2-N4-C5-S6 148°; N4-C5-N7-O8 -40°; C5-N7-O8-H16 93°	9.8
4	C1-C2-N4-C5 120°; C2-N4-C5-S6 173°; N4-C5-N7-O8 -172°; C5-N7-O8-H16 0°	10.3
5	C1-C2-N4-C5 6°; C2-N4-C5-S6 8°; N4-C5-N7-O8 177°; C5-N7-O8-H16 -4°	14.4

**C=C(C)NC(=S)NP(C)C**

conformer	shape	energy above the lowest (kJ/mol)
1	C1-C2-N4-C5 0°; C2-N4-C5-S6 1°; N4-C5-N7-P8 0°; C5-N7-P8-C9 -131°	0.0
2	C1-C2-N4-C5 -28°; C2-N4-C5-S6 173°; N4-C5-N7-P8 178°; C5-N7-P8-C9 84°	0.2
3	C1-C2-N4-C5 -144°; C2-N4-C5-S6 0°; N4-C5-N7-P8 0°; C5-N7-P8-C9 -133°	3.1
4	C1-C2-N4-C5 179°; C2-N4-C5-S6 1°; N4-C5-N7-P8 2°; C5-N7-P8-C9 -134°	4.3

**C=C(C)NC(=S)Nc1ccc(Cl)cc1**

conformer	shape	energy above the lowest (kJ/mol)
1	C1-C2-N4-C5 -32°; C2-N4-C5-S6 176°; N4-C5-N7-C8 -177°; C5-N7-C8-C9 143°	0.0
2	C1-C2-N4-C5 -14°; C2-N4-C5-S6 144°; N4-C5-N7-C8 -28°; C5-N7-C8-C9 156°	4.7
3	C1-C2-N4-C5 5°; C2-N4-C5-S6 5°; N4-C5-N7-C8 5°; C5-N7-C8-C9 54°	5.7
4	C1-C2-N4-C5 -145°; C2-N4-C5-S6 5°; N4-C5-N7-C8 6°; C5-N7-C8-C9 -135°	6.7
5	C1-C2-N4-C5 -160°; C2-N4-C5-S6 -149°; N4-C5-N7-C8 36°; C5-N7-C8-C9 15°	7.3

**C=C(C)NC(=S)Nc1ccccc1**

conformer	shape	energy above the lowest (kJ/mol)
1	C1-C2-N4-C5 30°; C2-N4-C5-S6 -175°; N4-C5-N7-C8 177°; C5-N7-C8-C9 40°	0.0
2	C1-C2-N4-C5 6°; C2-N4-C5-S6 5°; N4-C5-N7-C8 3°; C5-N7-C8-C9 55°	3.3
3	C1-C2-N4-C5 13°; C2-N4-C5-S6 -144°; N4-C5-N7-C8 28°; C5-N7-C8-C9 -157°	3.7
4	C1-C2-N4-C5 147°; C2-N4-C5-S6 -6°; N4-C5-N7-C8 -3°; C5-N7-C8-C9 133°	4.3

**C=C(C)NC(=S)Nc1ccco1**

conformer	shape	energy above the lowest (kJ/mol)
1	C1-C2-N4-C5 -31°; C2-N4-C5-S6 172°; N4-C5-N7-C8 -179°; C5-N7-C8-C9 0°	0.0
2	C1-C2-N4-C5 -4°; C2-N4-C5-S6 0°; N4-C5-N7-C8 12°; C5-N7-C8-C9 -79°	3.6
3	C1-C2-N4-C5 1°; C2-N4-C5-S6 0°; N4-C5-N7-C8 -1°; C5-N7-C8-C9 -180°	7.9
4	C1-C2-N4-C5 -21°; C2-N4-C5-S6 149°; N4-C5-N7-C8 -29°; C5-N7-C8-C9 -39°	8.2
5	C1-C2-N4-C5 180°; C2-N4-C5-S6 1°; N4-C5-N7-C8 0°; C5-N7-C8-C9 -180°	12.6

**C=C(C)NC(=S)Nc1ccncc1**

conformer	shape	energy above the lowest (kJ/mol)
1	C1-C2-N4-C5 31°; C2-N4-C5-S6 -174°; N4-C5-N7-C8 -179°; C5-N7-C8-C9 25°	0.0
2	C1-C2-N4-C5 10°; C2-N4-C5-S6 -143°; N4-C5-N7-C8 32°; C5-N7-C8-C9 -170°	5.2
3	C1-C2-N4-C5 -4°; C2-N4-C5-S6 -7°; N4-C5-N7-C8 -18°; C5-N7-C8-C9 -31°	6.8
4	C1-C2-N4-C5 -147°; C2-N4-C5-S6 7°; N4-C5-N7-C8 14°; C5-N7-C8-C9 -152°	7.3